## Conformers (computed, isolated molecules, atoms numbered as in the SMILES, hydrogens last, ±0.004 eV)

### CC(=O)Nc1ccc(-c2ccccc2)nc1

| conformer | shape | energy above the lowest (eV) |
| --- | --- | --- |
| 1 | C1-C2-N4-C5 177°; C2-N4-C5-C6 2°; C7-C8-C9-C10 -24° | 0.000 |
| 2 | C1-C2-N4-C5 -177°; C2-N4-C5-C6 179°; C7-C8-C9-C10 24° | 0.056 |
| 3 | C1-C2-N4-C5 -3°; C2-N4-C5-C6 49°; C7-C8-C9-C10 154° | 0.134 |
| 4 | C1-C2-N4-C5 -2°; C2-N4-C5-C6 -129°; C7-C8-C9-C10 -157° | 0.138 |
| 5 | C1-C2-N4-C5 1°; C2-N4-C5-C6 -2°; C7-C8-C9-C10 26° | 0.184 |

### CC(=O)Nc1ccc(Br)cn1

| conformer | shape | energy above the lowest (eV) |
| --- | --- | --- |
| 1 | C1-C2-N4-C5 178°; C2-N4-C5-C6 1° | 0.000 |
| 2 | C1-C2-N4-C5 -1°; C2-N4-C5-C6 -180° | 0.181 |
| 3 | C1-C2-N4-C5 0°; C2-N4-C5-C6 0° | 0.227 |